# Calculated conformers of CC(=O)NCSCc1ccc(Cl)cc1 (isolated molecules, atoms numbered as in the SMILES, hydrogens last, ±0.4 kJ/mol)

| conformer | shape | relative energy (kJ/mol) |
| --- | --- | --- |
| 1 | C1-C2-N4-C5 -176°; C2-N4-C5-S6 106°; N4-C5-S6-C7 -65°; C5-S6-C7-C8 79°; S6-C7-C8-C9 46° | 0.00 |
| 2 | C1-C2-N4-C5 -175°; C2-N4-C5-S6 106°; N4-C5-S6-C7 -79°; C5-S6-C7-C8 -75°; S6-C7-C8-C9 -73° | 0.58 |
| 3 | C1-C2-N4-C5 -179°; C2-N4-C5-S6 110°; N4-C5-S6-C7 -76°; C5-S6-C7-C8 -77°; S6-C7-C8-C9 -75° | 0.77 |
| 4 | C1-C2-N4-C5 174°; C2-N4-C5-S6 -85°; N4-C5-S6-C7 -81°; C5-S6-C7-C8 59°; S6-C7-C8-C9 -111° | 4.83 |